# Isomers of C17H23N5OSi (computed, gas phase, 298.15 K, from a machine-learned potential, ±0.04 eV)

isomer,relative enthalpy (eV)
CO[C@H]1[C@H]([C@@H](C)C#Cn2ccnc2)c2cncnc2N1[Si](C)(C)C,0.000
C#Cn1nnc(N(C)c2ccccc2)c1[Si](C)(C)[C@H](C)NC(C)=O,1.431